Conformers of NC(=O)[C@@H]1C[C@H]1/C=C\Cc1ccccc1, computed (gas phase, atoms numbered as in the SMILES, hydrogens last, machine-learned potential, ±0.1 kcal/mol):

conformer  shape                                                                                            ΔE (kcal/mol)
1          H16-N1-C2-O3 14°; N1-C2-C4-C5 -160°; C5-C6-C7-C8 170°; C7-C8-C9-C10 -75°; C8-C9-C10-C11 154°     0.00
2          H16-N1-C2-O3 5°; N1-C2-C4-C5 -148°; C5-C6-C7-C8 -150°; C7-C8-C9-C10 112°; C8-C9-C10-C11 115°     0.94
3          H16-N1-C2-O3 161°; N1-C2-C4-C5 -160°; C5-C6-C7-C8 -179°; C7-C8-C9-C10 -96°; C8-C9-C10-C11 27°    1.49
4          H16-N1-C2-O3 -5°; N1-C2-C4-C5 -151°; C5-C6-C7-C8 146°; C7-C8-C9-C10 117°; C8-C9-C10-C11 93°      2.50
5          H16-N1-C2-O3 -170°; N1-C2-C4-C5 -147°; C5-C6-C7-C8 -48°; C7-C8-C9-C10 105°; C8-C9-C10-C11 -140°  2.96